**Enthalpies of isomers of C8H16OSi, calculated (isolated molecules, 298.15 K, ±0.5 kcal/mol)**

isomer,ΔH relative to the lowest isomer listed (kcal/mol)
CC(=O)C/C=C/[Si](C)(C)C,0.0
CC#CC[C@H](O)[Si](C)(C)C,28.6
CC#CCO[SiH2]C(C)(C)C,29.5
C#C[C@H](CO)C[Si](C)(C)C,29.8
C#CCC[C@H](O)[Si](C)(C)C,33.3
C#CCCOC[Si](C)(C)C,42.3